## Bond dissociation enthalpy by substituent, calculated (isolated molecules, 298.15 K, from a machine-learned potential, ±1.7 kJ/mol)

substituent: molecule; product; bond dissociation enthalpy (kJ/mol)
- 2-thienyl: O=CC1C=C1c1cccs1; O=C[C]1C=C1c1cccs1 + [H]; 374
- vinyl: C=CC1=CC1C=O; C=CC1=C[C]1C=O + [H]; 376
- isopropyl: CC(C)C1=CC1C=O; CC(C)C1=C[C]1C=O + [H]; 380
- carboxy: O=CC1C=C1C(=O)O; O=C[C]1C=C1C(=O)O + [H]; 382
- H: O=CC1C=C1; O=C[C]1C=C1 + [H]; 388